**Geometry and vibrations, computed (gas phase, Å, at the energy minimum)**

COC(=O)CN(C)/C=C\C(F)(F)F, C7H10F3NO2:

23
C7H10F3NO2
C 1.8772 -2.8763 0.3055
O 1.8561 -1.4437 0.2712
C 0.6757 -0.9007 0.5830
O -0.2970 -1.5232 0.9166
C 0.7516 0.6127 0.4783
N -0.5082 1.2573 0.7219
C -0.9105 1.3118 2.1173
C -1.4835 1.3566 -0.2241
C -1.5228 1.1186 -1.5527
C -0.4833 0.5868 -2.4615
F -0.9802 0.4374 -3.6940
F 0.0055 -0.6175 -2.0966
F 0.5993 1.3887 -2.5831
H 1.6144 -3.2338 1.2974
H 2.8915 -3.1584 0.0501
H 1.1723 -3.2744 -0.4192
H 1.4742 0.9599 1.2183
H 1.1516 0.8801 -0.4943
H -0.1110 1.7628 2.7035
H -1.7964 1.9333 2.2145
H -1.1264 0.3177 2.5116
H -2.4039 1.7464 0.1904
H -2.4459 1.3580 -2.0541

Harmonic vibrations (cm^-1): 37, 46, 71, 80, 129, 139, 153, 161, 173, 243, 260, 305, 343, 360, 420, 468, 487, 540, 588, 616, 625, 680, 712, 779, 811, 905, 917, 975, 1012, 1037, 1094, 1127, 1152, 1175, 1186, 1196, 1219, 1250, 1259, 1300, 1339, 1396, 1438, 1460, 1480, 1489, 1492, 1498, 1508, 1509, 1539, 1707, 1809, 3034, 3067, 3069, 3103, 3141, 3151, 3163, 3181, 3185, 3232
Zero-point energy: 110.1 kcal/mol
Entropy at 298.15 K (vibrations below 60 cm^-1 counted as 60): 489.2 J/(mol K)
Rotational constants (GHz): 0.991, 0.647, 0.461

CN(C)[C@@H](c1cccnc1)C(F)F, C9H12F2N2:

25
C9H12F2N2
C -0.4650 2.1056 -0.4326
N 0.6382 1.3614 0.1594
C 1.3972 2.2342 1.0420
C 0.1262 0.1738 0.8331
C -0.4689 -0.7953 -0.1577
C 0.2017 -1.1332 -1.3296
C -0.3866 -2.0470 -2.1900
C -1.6227 -2.5869 -1.8505
N -2.2839 -2.2710 -0.7359
C -1.7015 -1.3925 0.0835
C 1.2112 -0.5189 1.6503
F 0.6869 -1.6354 2.2150
F 2.2456 -0.9066 0.8652
H -1.1738 2.4683 0.3271
H -1.0067 1.4779 -1.1354
H -0.0667 2.9629 -0.9704
H 0.8408 2.5106 1.9513
H 1.6330 3.1483 0.5020
H 2.3388 1.7715 1.3281
H -0.6501 0.4415 1.5724
H 1.1550 -0.6768 -1.5526
H 0.0983 -2.3391 -3.1101
H -2.1061 -3.3018 -2.5036
H -2.2514 -1.1472 0.9853
H 1.6105 0.0956 2.4536

Harmonic vibrations (cm^-1): 44, 75, 78, 90, 156, 180, 244, 254, 276, 308, 349, 369, 394, 407, 477, 526, 566, 604, 639, 726, 756, 819, 857, 912, 949, 980, 989, 1010, 1044, 1059, 1070, 1074, 1117, 1126, 1133, 1178, 1183, 1209, 1240, 1246, 1278, 1305, 1329, 1357, 1381, 1416, 1423, 1446, 1463, 1476, 1499, 1502, 1515, 1516, 1524, 1623, 1642, 2914, 2942, 2951, 3092, 3094, 3117, 3137, 3143, 3155, 3176, 3200, 3215
Zero-point energy: 128.0 kcal/mol
Entropy at 298.15 K (vibrations below 60 cm^-1 counted as 60): 457.2 J/(mol K)
Rotational constants (GHz): 1.178, 0.623, 0.519

C=CCCC(O)(O)c1ccc(C(F)(F)F)cc1, C12H13F3O2:

30
C12H13F3O2
C 1.2773 0.6694 4.4490
C 0.5767 -0.2781 3.8233
C -0.7167 -0.0401 3.1051
C -0.6804 -0.3868 1.6143
C 0.2107 0.5275 0.7706
O 1.5723 0.3870 1.0804
O -0.2225 1.8458 1.0356
C 0.0580 0.1900 -0.7018
C -1.0586 0.6548 -1.3973
C -1.2393 0.3307 -2.7334
C -0.2994 -0.4651 -3.3823
C -0.5276 -0.8410 -4.8151
F -1.0035 0.1867 -5.5296
F 0.5917 -1.2578 -5.4143
F -1.4237 -1.8336 -4.9287
C 0.8140 -0.9343 -2.6988
C 0.9904 -0.6069 -1.3585
H 2.1999 0.4417 4.9634
H 0.9330 1.6953 4.4670
H 0.9525 -1.2968 3.8207
H -1.4859 -0.6640 3.5664
H -1.0214 0.9983 3.2292
H -0.3337 -1.4105 1.4626
H -1.6920 -0.3236 1.2127
H 1.6651 0.4998 2.0339
H 0.3380 2.4330 0.5198
H -1.7779 1.2814 -0.8892
H -2.1000 0.6985 -3.2732
H 1.5439 -1.5445 -3.2096
H 1.8591 -0.9567 -0.8224

Harmonic vibrations (cm^-1): 7, 33, 41, 50, 96, 128, 138, 161, 215, 246, 255, 279, 336, 357, 372, 400, 409, 413, 448, 456, 489, 505, 538, 576, 587, 616, 643, 651, 678, 736, 760, 795, 842, 862, 870, 931, 948, 950, 957, 987, 1001, 1031, 1038, 1049, 1067, 1091, 1111, 1129, 1176, 1177, 1201, 1206, 1225, 1255, 1269, 1323, 1335, 1338, 1347, 1359, 1365, 1381, 1435, 1448, 1458, 1477, 1491, 1557, 1630, 1669, 1688, 3037, 3052, 3098, 3108, 3138, 3146, 3194, 3209, 3209, 3226, 3237, 3746, 3812
Zero-point energy: 146.2 kcal/mol
Entropy at 298.15 K (vibrations below 60 cm^-1 counted as 60): 533.1 J/(mol K)
Rotational constants (GHz): 1.503, 0.177, 0.173

CC(C)(C)/N=C/C=C/F, C7H12FN:

21
C7H12FN
C -2.3564 0.3617 0.5378
C -0.8606 0.5594 0.3300
C -0.6267 1.6650 -0.6965
C -0.2011 0.9136 1.6605
N -0.3399 -0.7262 -0.1777
C 0.9063 -0.8174 -0.4201
C 1.4748 -2.0565 -0.9237
C 2.7775 -2.1502 -1.1734
F 3.3265 -3.2767 -1.6375
H -2.8329 0.0918 -0.4035
H -2.8185 1.2732 0.9177
H -2.5321 -0.4443 1.2489
H -1.0962 2.5905 -0.3630
H -1.0582 1.3856 -1.6572
H 0.4364 1.8587 -0.8396
H -0.3325 0.1017 2.3752
H 0.8664 1.0990 1.5420
H -0.6552 1.8143 2.0737
H 1.6067 0.0116 -0.2683
H 0.8140 -2.8950 -1.0899
H 3.5015 -1.3599 -1.0355

Harmonic vibrations (cm^-1): 25, 84, 104, 193, 224, 255, 275, 287, 302, 316, 359, 368, 468, 494, 496, 605, 776, 846, 932, 939, 944, 950, 962, 991, 1054, 1056, 1163, 1179, 1244, 1257, 1268, 1280, 1338, 1386, 1398, 1408, 1427, 1482, 1489, 1491, 1506, 1510, 1521, 1675, 1713, 3016, 3033, 3034, 3039, 3109, 3113, 3117, 3117, 3122, 3125, 3209, 3212
Zero-point energy: 111.9 kcal/mol
Entropy at 298.15 K (vibrations below 60 cm^-1 counted as 60): 417.9 J/(mol K)
Rotational constants (GHz): 4.217, 0.600, 0.593

CC(C)(C)/N=C\C=C/F, C7H12FN:

21
C7H12FN
C -0.5427 -1.4861 -0.5927
C -0.3222 -0.6570 0.6731
C -1.4003 0.4116 0.8550
C -0.3767 -1.5993 1.8742
N 1.0274 -0.0679 0.7039
C 1.4569 0.7750 -0.1524
C 0.8035 1.3659 -1.3252
C 1.4162 2.2489 -2.1130
F 2.6697 2.6577 -1.8884
H -1.4728 -2.0477 -0.5029
H 0.2740 -2.1973 -0.7137
H -0.6012 -0.8812 -1.4943
H -1.4503 1.1097 0.0231
H -1.2059 0.9813 1.7634
H -2.3752 -0.0661 0.9543
H -1.3554 -2.0743 1.9484
H -0.1819 -1.0463 2.7916
H 0.3840 -2.3727 1.7784
H 2.4755 1.1196 0.0056
H -0.2049 1.1126 -1.6034
H 0.9822 2.7136 -2.9850

Harmonic vibrations (cm^-1): 40, 112, 141, 192, 200, 225, 253, 290, 293, 361, 393, 413, 414, 606, 611, 729, 743, 805, 895, 937, 939, 940, 954, 965, 1019, 1058, 1059, 1145, 1244, 1256, 1268, 1276, 1388, 1401, 1402, 1429, 1453, 1481, 1490, 1493, 1507, 1509, 1523, 1658, 1700, 3036, 3042, 3045, 3113, 3114, 3121, 3124, 3127, 3136, 3137, 3221, 3252
Zero-point energy: 112.5 kcal/mol
Entropy at 298.15 K (vibrations below 60 cm^-1 counted as 60): 410.7 J/(mol K)
Rotational constants (GHz): 3.742, 0.755, 0.731

CS[C@@H]1CCc2cccc(S[C@@H]3CCSCC[C@H]3F)c21, C16H21FS3:

41
C16H21FS3
C 1.3548 1.8470 2.7248
S 2.7586 0.8718 2.1664
C 2.0384 -0.1113 0.8044
C 3.2264 -0.7904 0.1014
C 3.7270 0.2614 -0.9031
C 2.4645 1.0041 -1.2516
C 2.1987 1.8045 -2.3489
C 0.9266 2.3628 -2.4839
C -0.0633 2.1018 -1.5463
C 0.1939 1.2730 -0.4471
S -1.1012 0.8576 0.6931
C -2.3043 0.0895 -0.4411
C -3.6238 -0.1547 0.2947
C -3.5970 -1.0264 1.5409
S -3.1765 -2.7596 1.2693
C -1.4047 -2.5721 0.9885
C -0.9724 -2.2022 -0.4250
C -1.7107 -1.1076 -1.1847
F -2.7589 -1.6784 -1.9147
C 1.4774 0.7552 -0.2897
H 0.5576 1.2120 3.1033
H 1.7273 2.4726 3.5330
H 0.9795 2.4881 1.9295
H 1.3146 -0.8086 1.2225
H 3.9923 -1.1201 0.8018
H 2.8561 -1.6644 -0.4377
H 4.2093 -0.1800 -1.7737
H 4.4406 0.9365 -0.4270
H 2.9584 1.9879 -3.0967
H 0.7020 2.9969 -3.3300
H -1.0474 2.5344 -1.6666
H -2.5275 0.8332 -1.2077
H -4.3154 -0.5891 -0.4265
H -4.0162 0.8259 0.5774
H -4.5955 -1.0431 1.9776
H -2.9211 -0.6250 2.2981
H -1.0421 -1.8381 1.7079
H -0.9593 -3.5311 1.2525
H -1.0314 -3.0812 -1.0685
H 0.0828 -1.9169 -0.3845
H -1.0178 -0.7158 -1.9320

Harmonic vibrations (cm^-1): 23, 36, 45, 59, 96, 100, 111, 122, 144, 172, 189, 209, 211, 234, 238, 246, 311, 318, 333, 340, 344, 398, 418, 430, 445, 509, 514, 545, 572, 601, 657, 669, 670, 710, 715, 724, 747, 780, 793, 810, 836, 864, 872, 883, 914, 915, 917, 931, 954, 975, 976, 990, 1006, 1019, 1028, 1060, 1062, 1078, 1108, 1151, 1154, 1161, 1178, 1194, 1208, 1216, 1219, 1240, 1244, 1259, 1263, 1268, 1274, 1318, 1319, 1339, 1350, 1352, 1354, 1358, 1379, 1394, 1415, 1425, 1461, 1461, 1467, 1472, 1474, 1475, 1482, 1491, 1491, 1498, 1617, 1638, 3029, 3031, 3042, 3042, 3046, 3050, 3051, 3054, 3063, 3083, 3088, 3095, 3102, 3106, 3108, 3112, 3134, 3142, 3178, 3186, 3202
Zero-point energy: 213.0 kcal/mol
Entropy at 298.15 K (vibrations below 60 cm^-1 counted as 60): 603.4 J/(mol K)
Rotational constants (GHz): 0.424, 0.190, 0.170